Bonds broken and formed, calculated (isolated molecules, 298.15 K, bond dissociation enthalpies in kJ/mol, machine-learned potential, ±1.8 kJ/mol)

C1CNN=N1 + OO -> O + OC1CNN=N1: ΔH -277.0 kJ/mol
  broken: H-C in C1CNN=N1 346.4, O-O in OO 209.5
  formed: H-O in O 496.4, C-O in OC1CNN=N1 336.5